Calculated reaction enthalpies from bond strengths (isolated molecules, 298.15 K, bond dissociation enthalpies in kJ/mol, ±2 kJ/mol)

COC(=O)COCCc1ccccc1 + C -> CCC(=O)OC + OCCc1ccccc1; broken C-O in COC(=O)COCCc1ccccc1 333.4, C-H in C 438.0; formed C-C in CCC(=O)OC 362.2, O-H in OCCc1ccccc1 443.0; ΔH 771.4 - 805.2 = -33.8 kJ/mol

COC(=O)COCCl + S -> COC(=O)COCS + Cl; broken C-Cl in COC(=O)COCCl 353.9, S-H in S 380.5; formed C-S in COC(=O)COCS 309.6, Cl-H in Cl 431.1; ΔH 734.4 - 740.7 = -6.3 kJ/mol